Geometry and vibrations (computed, isolated molecules, Å, at the energy minimum)

**c1cc2cnc(OC[C@@H]3N[C@@H]4NCNC[C@@H]4CS3)cc2[nH]1, C14H19N5OS**

Vibrational wavenumbers, cm⁻¹: 18, 29, 45, 86, 103, 131, 183, 196, 235, 237, 240, 276, 306, 315, 343, 352, 391, 404, 408, 427, 432, 456, 479, 525, 559, 573, 610, 640, 662, 669, 692, 728, 744, 768, 780, 787, 788, 805, 811, 829, 834, 864, 871, 894, 909, 913, 930, 940, 950, 970, 1018, 1032, 1048, 1064, 1083, 1086, 1107, 1118, 1150, 1171, 1180, 1188, 1193, 1214, 1221, 1244, 1263, 1272, 1298, 1307, 1312, 1322, 1323, 1343, 1346, 1350, 1363, 1381, 1398, 1406, 1422, 1425, 1426, 1464, 1473, 1476, 1487, 1490, 1499, 1508, 1511, 1516, 1564, 1621, 1680, 2916, 2950, 3021, 3035, 3054, 3081, 3090, 3104, 3107, 3112, 3167, 3169, 3213, 3255, 3273, 3511, 3519, 3554, 3693
Zero-point energy: 881 kJ/mol
Entropy at 298.15 K (vibrations below 60 cm^-1 counted as 60): 552.2 J/(mol K)
Rotational constants (GHz): 0.739, 0.135, 0.121

40
C14H19N5OS
S -0.691 2.749 1.638
C 3.231 3.386 0.401
C -0.677 1.251 0.582
H -0.333 1.932 -1.283
H 1.857 2.006 -1.501
H -4.503 -1.285 0.129
H 0.609 0.181 1.954
C -0.344 0.043 1.455
C 3.728 1.075 0.081
C 1.513 1.806 -0.472
C -2.216 -3.491 -1.064
C -1.280 -1.740 0.189
C 1.099 3.013 1.716
H 3.857 2.070 1.825
H -1.708 1.147 0.252
N 2.306 0.756 0.146
C -3.742 -4.782 -2.087
H -1.141 -0.077 2.186
O -0.173 -1.160 0.707
N -2.391 -4.616 -1.822
H 1.236 3.914 -0.211
C -3.557 -1.768 -0.083
H 4.053 1.270 -0.953
N 4.043 2.259 0.848
C -1.072 -2.901 -0.549
H -4.080 -5.617 -2.674
H 4.295 0.230 0.465
C -4.450 -3.775 -1.507
H -1.660 -5.223 -2.138
H 3.424 4.239 1.052
C 1.724 3.098 0.332
H -0.075 -3.291 -0.690
H 2.092 -0.125 -0.308
C -3.495 -2.930 -0.842
H 1.561 2.221 2.305
N 0.140 1.351 -0.606
H 1.232 3.954 2.251
H -5.517 -3.649 -1.547
N -2.471 -1.184 0.424
H 3.579 3.660 -0.599

**c1cc2cnc(OC[C@@H]3N[C@H]4NCNC[C@@H]4CS3)cc2[nH]1, C14H19N5OS**

Vibrational wavenumbers, cm⁻¹: 20, 26, 41, 90, 93, 115, 152, 174, 200, 228, 236, 288, 318, 328, 339, 348, 367, 384, 402, 412, 432, 454, 468, 512, 525, 566, 610, 618, 633, 678, 691, 726, 730, 753, 767, 779, 780, 802, 803, 830, 848, 870, 873, 908, 909, 935, 942, 957, 972, 1004, 1029, 1048, 1061, 1078, 1083, 1100, 1110, 1124, 1139, 1162, 1166, 1185, 1195, 1204, 1214, 1240, 1257, 1275, 1292, 1307, 1318, 1320, 1332, 1341, 1350, 1351, 1366, 1376, 1386, 1397, 1403, 1404, 1429, 1470, 1477, 1482, 1488, 1494, 1495, 1502, 1516, 1528, 1564, 1623, 1680, 2992, 3013, 3045, 3051, 3055, 3066, 3070, 3077, 3108, 3113, 3118, 3172, 3207, 3255, 3274, 3474, 3494, 3508, 3694
Zero-point energy: 880 kJ/mol
Entropy at 298.15 K (vibrations below 60 cm^-1 counted as 60): 559.6 J/(mol K)
Rotational constants (GHz): 0.499, 0.154, 0.135

40
C14H19N5OS
C -1.236 -1.644 1.953
H -0.481 -0.012 3.120
H -3.706 -0.327 -0.503
H -3.010 -1.180 -2.828
H 4.252 4.817 1.932
O -0.054 0.278 1.123
C 3.255 4.908 0.003
H -2.100 -3.287 -3.261
C 2.450 2.367 2.457
C -2.036 -1.442 -2.412
H -1.389 -3.451 1.086
S -2.897 -0.930 1.615
C 0.961 2.126 0.132
H -1.395 -0.560 -2.520
C -0.185 -0.590 2.246
H -1.386 -2.167 2.899
C 0.851 1.281 1.232
N -0.246 -3.319 -1.194
N -1.449 -2.513 -3.206
H -0.827 -4.143 -1.070
C -2.707 -0.586 -0.151
H 3.006 2.417 3.385
H 0.349 1.975 -0.745
N 1.557 1.382 2.358
C -0.203 -2.973 -2.609
N 2.269 4.140 -0.596
H -2.851 -2.623 -0.805
C -0.789 -2.225 -0.403
H 1.889 4.295 -1.510
C 2.668 3.284 1.436
C 3.529 4.419 1.243
H 0.154 -3.836 -3.166
N -0.793 -2.636 0.995
H -0.096 -1.387 -0.500
H 3.680 5.746 -0.520
C 1.895 3.143 0.260
H 0.528 -2.170 -2.721
H -2.061 0.281 -0.281
H 0.767 -1.080 2.450
C -2.161 -1.777 -0.923